Conformers of CC[C@@H](CCC1CC1)CC(=O)O, calculated (isolated molecules, atoms numbered as in the SMILES, hydrogens last, ±0.004 eV):

conformer: shape | relative energy (eV)
1: C1-C2-C3-C4 55°; C2-C3-C4-C5 59°; C3-C4-C5-C6 -179°; C4-C5-C6-C7 82°; C2-C3-C9-C10 180° | 0.000
2: C1-C2-C3-C4 67°; C2-C3-C4-C5 -173°; C3-C4-C5-C6 173°; C4-C5-C6-C7 -155°; C2-C3-C9-C10 68° | 0.002
3: C1-C2-C3-C4 -58°; C2-C3-C4-C5 -56°; C3-C4-C5-C6 -59°; C4-C5-C6-C7 -148°; C2-C3-C9-C10 163° | 0.012
4: C1-C2-C3-C4 -180°; C2-C3-C4-C5 -166°; C3-C4-C5-C6 179°; C4-C5-C6-C7 83°; C2-C3-C9-C10 85° | 0.016
5: C1-C2-C3-C4 178°; C2-C3-C4-C5 -172°; C3-C4-C5-C6 61°; C4-C5-C6-C7 -165°; C2-C3-C9-C10 -62° | 0.023